Computed deprotonation enthalpies (gas phase, 298.15 K, ±3 kJ/mol):

**COC(=O)c1ncc2c(Cl)nncc2c1C(=O)NC(F)F**

{"ion_formed": "COC(=O)c1ncc2c(Cl)nncc2c1C(=O)[N-]C(F)F", "atom": "N", "deprotonation_enthalpy_kj_per_mol": 1342.2}

**COC(=O)c1ncc2cc(O)c(NO)cc2c1S**

{"ion_formed": "COC(=O)c1ncc2cc([O-])c(NO)cc2c1S", "atom": "O", "deprotonation_enthalpy_kj_per_mol": 1351.3}
{"ion_formed": "COC(=O)c1ncc2cc(O)c([N-]O)cc2c1S", "atom": "N", "deprotonation_enthalpy_kj_per_mol": 1377.4}
{"ion_formed": "COC(=O)c1ncc2cc(O)c(NO)cc2c1[S-]", "atom": "S", "deprotonation_enthalpy_kj_per_mol": 1383.6}

**COC(=O)c1ncc2nnsc2c1NC(=O)Nc1nnsn1**

{"ion_formed": "COC(=O)c1ncc2nnsc2c1NC(=O)[N-]c1nnsn1", "atom": "N", "deprotonation_enthalpy_kj_per_mol": 1347.8}
{"ion_formed": "COC(=O)c1ncc2nnsc2c1[N-]C(=O)Nc1nnsn1", "atom": "N", "deprotonation_enthalpy_kj_per_mol": 1370.5}